## Electron affinities of radicals, computed (isolated molecules, 298.15 K, from a machine-learned potential, ±2 kJ/mol)

radical: anion; electron affinity (kJ/mol)
- O=C(O)[C]1COC([N+](=O)[O-])C1: O=C(O)[C-]1COC([N+](=O)[O-])C1; 218
- [O]C(=O)C1COC([N+](=O)[O-])C1: O=C([O-])C1COC([N+](=O)[O-])C1; 391